Conformers of CC(=O)N[C@@H]1C(=O)N[C@H]1CN (computed, isolated molecules, atoms numbered as in the SMILES, hydrogens last, ±0.004 eV)

| conformer | shape | relative energy (eV) |
| --- | --- | --- |
| 1 | C1-C2-N4-C5 174°; C2-N4-C5-C6 -174°; N8-C9-C10-N11 -178°; C9-C10-N11-H21 -58°; hydrogen bond N11-H···O3 2.15 Å | 0.000 |
| 2 | C1-C2-N4-C5 175°; C2-N4-C5-C6 -176°; N8-C9-C10-N11 177°; C9-C10-N11-H21 -48°; hydrogen bond N11-H···O3 2.18 Å | 0.017 |
| 3 | C1-C2-N4-C5 177°; C2-N4-C5-C6 166°; N8-C9-C10-N11 -66°; C9-C10-N11-H21 -75° | 0.036 |
| 4 | C1-C2-N4-C5 175°; C2-N4-C5-C6 170°; N8-C9-C10-N11 -63°; C9-C10-N11-H21 80° | 0.067 |